Relaxed molecules, calculated positions (Å). Atoms in no particular order

atom x y z
C1 2.20 0.34 0.83
O2 -0.03 -0.73 0.63
N3 -1.52 2.34 0.00
H4 2.16 2.27 0.25
C5 -1.94 1.31 -0.30
C6 -0.18 -1.11 -0.66
H7 -1.40 -1.17 -2.34
N8 1.59 1.45 0.40
C9 -1.30 -0.83 -1.33
H10 -3.24 0.09 -1.39
C11 1.29 -0.84 1.15
H12 1.78 -1.75 0.78
H13 0.59 1.54 0.35
H14 0.64 -1.67 -1.10
H15 -2.79 -0.52 0.20
H16 1.20 -0.92 2.23
C17 -2.41 -0.03 -0.70
O18 3.40 0.22 1.01

Bonds of each atom but hydrogen, with their lengths:
C1: N8 1.34, C11 1.52, O18 1.22
O2: C6 1.35, C11 1.42
N3: C5 1.15
C5: N3 1.15, C17 1.48
C6: O2 1.35, C9 1.33, H14 1.09
N8: C1 1.34, H4 1.01, H13 1.01
C9: C6 1.33, H7 1.07, C17 1.51
C11: C1 1.52, O2 1.42, H12 1.10, H16 1.09
C17: C5 1.48, C9 1.51, H10 1.09, H15 1.09
O18: C1 1.22

Double bonds: C1=O18, C6=C9
Triple bond: N3#C5

SMILES: N#CC/C=C\OCC(N)=O

Atoms in the order of the SMILES: N3, C5, C17, C9, C6, O2, C11, C1, N8, O18

---

atom x y z
H1 3.84 0.00 -1.25
C2 0.77 -0.03 -0.32
H3 -1.86 -1.91 0.76
H4 0.27 -1.27 1.35
C5 -2.19 -0.93 0.44
H6 2.54 1.04 -1.91
O7 -2.73 1.60 0.42
H8 -2.17 -0.87 -0.64
O9 0.15 0.14 -1.33
N10 -1.59 1.36 0.77
H11 0.64 0.39 1.77
C12 0.14 -0.23 1.05
N13 -1.28 0.04 1.05
H14 2.49 -0.71 -2.18
H15 -3.19 -0.75 0.81
O16 2.10 -0.10 -0.23
O17 -0.70 2.18 0.94
C18 2.78 0.07 -1.48

Bonds of each atom but hydrogen, with their lengths:
C2: O9 1.20, C12 1.52, O16 1.33
C5: H3 1.08, H8 1.08, N13 1.46, H15 1.08
O7: N10 1.22
O9: C2 1.20
N10: O7 1.22, N13 1.38, O17 1.22
C12: C2 1.52, H4 1.09, H11 1.07, N13 1.45
N13: C5 1.46, N10 1.38, C12 1.45
O16: C2 1.33, C18 1.43
O17: N10 1.22
C18: H1 1.09, H6 1.09, H14 1.09, O16 1.43

Double bonds: C2=O9, N10=O17

SMILES: COC(=O)CN(C)[N+](=O)[O-]

Atoms in the order of the SMILES: C18, O16, C2, O9, C12, N13, C5, N10, O17, O7

---

atom x y z
H1 0.83 -1.42 -0.78
C2 1.75 -1.90 1.70
C3 -0.76 -0.04 -0.42
C4 -0.38 1.18 -2.60
H5 0.26 -0.32 3.32
H6 -0.63 1.29 -3.65
C7 0.65 -0.96 1.30
H8 -2.26 1.33 0.27
F9 2.34 -1.53 2.84
C10 -1.44 0.68 0.56
H11 0.83 1.91 -1.03
H12 1.03 2.73 -2.67
F13 2.70 -1.99 0.76
F14 1.28 -3.14 1.89
H15 -1.62 1.15 2.65
H16 -0.96 -0.85 -2.38
C17 -1.13 0.10 -1.87
C18 0.54 1.98 -2.07
C19 -1.08 0.59 1.90
C20 -0.03 -0.24 2.28
H21 -2.20 0.30 -1.96
C22 0.29 -0.86 -0.04

Bonds of each atom but hydrogen, with their lengths:
C2: C7 1.50, F9 1.34, F13 1.34, F14 1.34
C3: C10 1.39, C17 1.50, C22 1.39
C4: H6 1.08, C17 1.50, C18 1.33
C7: C2 1.50, C20 1.39, C22 1.39
F9: C2 1.34
C10: C3 1.39, H8 1.09, C19 1.39
F13: C2 1.34
F14: C2 1.34
C17: C3 1.50, C4 1.50, H16 1.09, H21 1.09
C18: C4 1.33, H11 1.08, H12 1.08
C19: C10 1.39, H15 1.08, C20 1.39
C20: H5 1.08, C7 1.39, C19 1.39
C22: H1 1.07, C3 1.39, C7 1.39

Double bond: C4=C18
Aromatic bonds: C3:C10, C3:C22, C7:C20, C7:C22, C10:C19, C19:C20

SMILES: C=CCc1cccc(C(F)(F)F)c1

Atoms in the order of the SMILES: C18, C4, C17, C3, C10, C19, C20, C7, C2, F14, F9, F13, C22